# Conformers, computed (gas phase, atoms numbered as in the SMILES, hydrogens last, machine-learned potential, ±0.4 kJ/mol)

## O=C[C@H](Br)CS

| conformer | shape | relative energy (kJ/mol) |
| --- | --- | --- |
| 1 | O1-C2-C3-Br4 115°; C2-C3-C5-S6 -72°; C3-C5-S6-H11 72° | 0.00 |
| 2 | O1-C2-C3-Br4 125°; C2-C3-C5-S6 -170°; C3-C5-S6-H11 -65° | 5.58 |
| 3 | O1-C2-C3-Br4 111°; C2-C3-C5-S6 -71°; C3-C5-S6-H11 -83° | 5.84 |
| 4 | O1-C2-C3-Br4 -108°; C2-C3-C5-S6 -60°; C3-C5-S6-H11 -64° | 7.18 |
| 5 | O1-C2-C3-Br4 140°; C2-C3-C5-S6 63°; C3-C5-S6-H11 -74° | 8.94 |

## CCc1c(N)cc(CO)cc1B(O)OC=O

| conformer | shape | relative energy (kJ/mol) |
| --- | --- | --- |
| 1 | C1-C2-C3-C4 -86°; C3-C4-N5-H22 34°; C6-C7-C8-O9 -127°; C7-C8-O9-H27 50°; C10-C11-B12-O13 165°; hydrogen bond O13-H···O16 1.86 Å | 0.00 |
| 2 | C1-C2-C3-C4 -81°; C3-C4-N5-H22 -27°; C6-C7-C8-O9 -24°; C7-C8-O9-H27 172°; C10-C11-B12-O13 161°; hydrogen bond O13-H···O16 1.86 Å | 3.83 |
| 3 | C1-C2-C3-C4 -83°; C3-C4-N5-H22 162°; C6-C7-C8-O9 -127°; C7-C8-O9-H27 56°; C10-C11-B12-O13 -33° | 16.61 |
| 4 | C1-C2-C3-C4 -83°; C3-C4-N5-H22 33°; C6-C7-C8-O9 -46°; C7-C8-O9-H27 -55°; C10-C11-B12-O13 -35° | 16.76 |
| 5 | C1-C2-C3-C4 -83°; C3-C4-N5-H22 33°; C6-C7-C8-O9 20°; C7-C8-O9-H27 -174°; C10-C11-B12-O13 -33° | 20.48 |

## CO/C(CCl)=N/CSC

| conformer | shape | relative energy (kJ/mol) |
| --- | --- | --- |
| 1 | C1-O2-C3-C4 179°; O2-C3-C4-Cl5 -97°; C3-N6-C7-S8 84°; N6-C7-S8-C9 61° | 0.00 |
| 2 | C1-O2-C3-C4 177°; O2-C3-C4-Cl5 -103°; C3-N6-C7-S8 -115°; N6-C7-S8-C9 -65° | 5.59 |
| 3 | C1-O2-C3-C4 178°; O2-C3-C4-Cl5 -93°; C3-N6-C7-S8 86°; N6-C7-S8-C9 177° | 5.83 |
| 4 | C1-O2-C3-C4 178°; O2-C3-C4-Cl5 -67°; C3-N6-C7-S8 -71°; N6-C7-S8-C9 -57° | 7.69 |

## CO/C(CCl)=N\CSC

| conformer | shape | relative energy (kJ/mol) |
| --- | --- | --- |
| 1 | C1-O2-C3-C4 21°; O2-C3-C4-Cl5 67°; C3-N6-C7-S8 82°; N6-C7-S8-C9 68° | 0.00 |
| 2 | C1-O2-C3-C4 -11°; O2-C3-C4-Cl5 -73°; C3-N6-C7-S8 83°; N6-C7-S8-C9 66° | 1.00 |
| 3 | C1-O2-C3-C4 -22°; O2-C3-C4-Cl5 -67°; C3-N6-C7-S8 -105°; N6-C7-S8-C9 68° | 2.56 |
| 4 | C1-O2-C3-C4 -19°; O2-C3-C4-Cl5 -68°; C3-N6-C7-S8 -145°; N6-C7-S8-C9 -63° | 2.59 |

## CC(C)(C)C[C@H](c1ncon1)c1cccc2c1CCS2

| conformer | shape | relative energy (kJ/mol) |
| --- | --- | --- |
| 1 | C1-C2-C5-C6 60°; C2-C5-C6-C7 -79°; C5-C6-C7-N8 -49°; C5-C6-C12-C13 33° | 0.00 |
| 2 | C1-C2-C5-C6 57°; C2-C5-C6-C7 -164°; C5-C6-C7-N8 -53°; C5-C6-C12-C13 50° | 1.62 |
| 3 | C1-C2-C5-C6 56°; C2-C5-C6-C7 -165°; C5-C6-C7-N8 162°; C5-C6-C12-C13 53° | 2.89 |
| 4 | C1-C2-C5-C6 56°; C2-C5-C6-C7 -85°; C5-C6-C7-N8 155°; C5-C6-C12-C13 44° | 2.90 |
| 5 | C1-C2-C5-C6 177°; C2-C5-C6-C7 -83°; C5-C6-C7-N8 -48°; C5-C6-C12-C13 -131° | 4.13 |

## CC(=O)NCON=O

| conformer | shape | relative energy (kJ/mol) |
| --- | --- | --- |
| 1 | C1-C2-N4-C5 -171°; C2-N4-C5-O6 83°; N4-C5-O6-N7 -111°; C5-O6-N7-O8 176° | 0.00 |
| 2 | C1-C2-N4-C5 173°; C2-N4-C5-O6 -92°; N4-C5-O6-N7 -85°; C5-O6-N7-O8 178° | 0.29 |
| 3 | C1-C2-N4-C5 -175°; C2-N4-C5-O6 88°; N4-C5-O6-N7 88°; C5-O6-N7-O8 -178° | 0.46 |
| 4 | C1-C2-N4-C5 -13°; C2-N4-C5-O6 -73°; N4-C5-O6-N7 -87°; C5-O6-N7-O8 177° | 5.40 |
| 5 | C1-C2-N4-C5 13°; C2-N4-C5-O6 76°; N4-C5-O6-N7 -179°; C5-O6-N7-O8 180° | 13.85 |